Computed positions (Å), displacements from the relaxed shape (Å), forces (kcal/mol/Å, ±0.2) and work on the way back, half of force times distance (kcal/mol), distorted molecules. Atoms in the order of the SMILES, hydrogens last

C#CC[C@@H](O)C(=O)C[C@@H]1CO1

21
positions, displacements, forces, work
C -1.648 1.026 -2.142 0.000 0.000 0.000 -0.1 -0.3 -1.0 0.0
C -1.566 1.373 -0.991 0.000 0.000 0.000 0.0 0.1 0.1 0.0
C -1.465 1.751 0.416 0.000 0.000 0.000 -0.1 0.3 0.2 0.0
C -0.770 0.673 1.250 0.000 0.000 0.000 -0.2 0.1 0.3 0.0
O -1.435 -0.562 1.214 0.000 0.000 0.000 -0.5 0.2 0.1 0.0
C 0.710 0.554 0.884 0.000 0.000 0.000 -2.0 -0.9 2.0 0.0
O 1.324 1.502 0.448 0.000 0.000 0.000 0.7 -0.6 -0.1 0.0
C 1.387 -0.783 1.111 0.000 0.000 0.000 -22.9 -26.8 40.4 0.0
C 1.345 -1.669 -0.110 0.000 0.000 0.000 -0.6 -1.6 3.3 0.0
C 1.238 -1.146 -1.470 0.000 0.000 0.000 -0.2 -0.6 -0.7 0.0
O 0.101 -1.740 -0.816 0.000 0.000 0.000 0.1 0.2 -0.5 0.0
H -1.731 0.730 -3.158 0.000 0.000 0.000 0.1 0.1 0.5 0.0
H -0.911 2.684 0.506 0.000 0.000 0.000 -0.1 -0.1 0.1 0.0
H -2.465 1.902 0.822 0.000 0.000 0.000 0.2 -0.1 0.0 0.0
H -0.789 0.996 2.296 0.000 0.000 0.000 0.1 0.0 -0.3 0.0
H -1.273 -0.955 0.344 0.000 0.000 0.000 0.0 -0.1 -0.1 0.0
H 0.865 -1.358 2.022 -0.047 -0.052 0.082 26.3 29.3 -46.1 3.3
H 2.430 -0.583 1.355 0.000 0.000 0.000 -0.6 -0.8 1.6 0.0
H 1.818 -2.636 0.020 0.000 0.000 0.000 -0.1 0.7 -0.1 0.0
H 1.161 -0.080 -1.629 0.000 0.000 0.000 -0.1 0.6 -0.2 0.0
H 1.631 -1.732 -2.290 0.000 0.000 0.000 -0.1 0.4 0.4 0.0

Sum of the work: 3.3 kcal/mol. Energy above the relaxed shape: 3.6 kcal/mol

OB(O)c1cccc(S)c1

17
positions, displacements, forces, work
O -1.386 0.830 -2.575 0.009 -0.007 -0.001 -5.5 -0.9 1.1 0.0
B -0.417 0.085 -1.973 -0.024 -0.015 0.034 20.7 -3.2 -22.0 0.6
O 0.508 -0.665 -2.682 0.026 0.008 0.036 -14.7 3.3 -31.2 0.7
C -0.220 0.133 -0.444 0.021 -0.010 0.012 -24.0 13.6 -3.6 0.3
C -1.090 0.891 0.346 0.029 -0.003 0.014 -36.4 28.8 -12.1 0.7
C -0.968 0.971 1.716 0.008 0.053 0.003 33.2 -31.9 -6.1 0.7
C 0.084 0.212 2.299 0.043 0.013 -0.029 -49.7 27.9 32.2 1.4
C 0.902 -0.567 1.560 -0.025 -0.014 0.005 32.8 -12.7 -9.9 0.3
S 2.200 -1.450 2.429 0.005 -0.005 0.032 -1.8 -3.4 -33.9 0.5
C 0.770 -0.574 0.168 -0.010 0.003 -0.002 27.8 -25.5 5.3 0.2
H -1.441 0.756 -3.531 0.017 -0.023 -0.004 1.3 -0.3 4.2 0.0
H 0.377 -0.655 -3.665 0.024 0.018 0.002 4.7 -0.3 36.5 -0.1
H -1.921 1.455 -0.151 -0.009 0.002 -0.007 20.7 -14.1 9.9 0.1
H -1.659 1.505 2.326 0.000 0.008 0.005 -5.7 8.4 6.3 0.0
H 0.139 0.180 3.384 -0.010 -0.042 -0.020 4.5 3.0 -2.4 0.1
H 2.746 -1.908 1.252 -0.016 0.056 -0.052 -4.2 3.7 22.0 0.4
H 1.449 -1.177 -0.437 -0.014 -0.018 -0.002 -3.8 3.5 3.6 0.0

Sum of the work: 6.0 kcal/mol. Energy above the relaxed shape: 6.0 kcal/mol